**Effects of one substituent (calculated, isolated molecules, 298.15 K, from a machine-learned potential, ±1.9 kJ/mol)**

Bond dissociation enthalpy

substituent: molecule, product, bond dissociation enthalpy (kJ/mol)
methyl: CCC(=O)Nc1cccc(Cc2ccccc2)c1, CCC([NH])=O + [c]1cccc(Cc2ccccc2)c1, 459
H: CC(=O)Nc1cccc(Cc2ccccc2)c1, CC([NH])=O + [c]1cccc(Cc2ccccc2)c1, 459
mercapto: O=C(CS)Nc1cccc(Cc2ccccc2)c1, [NH]C(=O)CS + [c]1cccc(Cc2ccccc2)c1, 470
chloro: O=C(CCl)Nc1cccc(Cc2ccccc2)c1, [NH]C(=O)CCl + [c]1cccc(Cc2ccccc2)c1, 474
fluoro: O=C(CF)Nc1cccc(Cc2ccccc2)c1, [NH]C(=O)CF + [c]1cccc(Cc2ccccc2)c1, 479

Deprotonation enthalpy

substituent: molecule, product, deprotonation enthalpy (kJ/mol)
nitro: COC(O)C[N+](=O)[O-], COC(O)[CH-][N+](=O)[O-], 1434
formyl: COC(O)CC=O, COC(O)[CH-]C=O, 1467
acetyl: COC(O)CC(C)=O, COC(O)[CH-]C(C)=O, 1474
methoxycarbonyl: COC(=O)CC(O)OC, COC(=O)[CH-]C(O)OC, 1516
cyano: COC(O)CC#N, COC(O)[CH-]C#N, 1519

Proton affinity

substituent: molecule, product, proton affinity (kJ/mol)
cyano: N#CCC(N)c1cccs1, N#CCC([NH3+])c1cccs1, 887
4-nitrophenyl: NC(Cc1ccc([N+](=O)[O-])cc1)c1cccs1, [NH3+]C(Cc1ccc([N+](=O)[O-])cc1)c1cccs1, 908
H: CC(N)c1cccs1, CC([NH3+])c1cccs1, 924
4-fluorophenyl: NC(Cc1ccc(F)cc1)c1cccs1, [NH3+]C(Cc1ccc(F)cc1)c1cccs1, 930
isopropenyl: C=C(C)CC(N)c1cccs1, C=C(C)CC([NH3+])c1cccs1, 939